## Electron affinities of radicals (calculated, gas phase, 298.15 K, machine-learned potential, ±3 kJ/mol)

{"radical": "[NH]c1nnccc1CNC1CCCCCC1", "anion": "[NH-]c1nnccc1CNC1CCCCCC1", "electron_affinity_kj_per_mol": 233.9}
{"radical": "Nc1nnccc1C[N]C1CCCCCC1", "anion": "Nc1nnccc1C[N-]C1CCCCCC1", "electron_affinity_kj_per_mol": 176.2}